Distorted molecules: calculated positions (Å), displacements from the relaxed shape (Å), forces (eV/Å, ±0.009) and work on the way back, half of force times distance (eV); atoms in the order of the SMILES, hydrogens last

O=C(/C=C/[C@H]1CO1)COC(F)(F)F

20
positions, displacements, forces, work
O -1.24 -1.96 -1.30 0.02 -0.04 0.01 2.40 1.92 1.62 0.01
C -0.31 -1.41 -0.58 0.06 0.05 0.05 -5.04 -3.80 -3.05 0.32
C 0.10 -0.10 -0.68 -0.01 -0.04 0.06 0.30 5.86 -2.00 0.18
C -0.48 0.85 -1.58 0.00 0.07 0.01 -0.22 -3.40 0.51 0.12
C -0.09 2.26 -1.81 -0.03 0.08 -0.05 0.23 -3.20 3.66 0.22
C -0.24 3.13 -0.64 0.00 -0.02 0.02 -0.37 1.72 -1.32 0.03
O 1.03 2.58 -1.02 -0.01 -0.04 -0.04 0.04 0.89 0.88 0.04
C 0.28 -2.37 0.33 -0.05 0.02 -0.02 4.12 -0.68 0.27 0.11
O 1.12 -1.66 1.36 0.05 0.06 -0.02 -1.73 -1.19 0.53 0.08
C 0.38 -1.42 2.49 0.03 0.01 0.01 -0.23 0.35 -1.80 0.01
F -0.02 -2.52 3.11 0.01 0.00 -0.03 0.06 -0.14 0.12 0.00
F 1.14 -0.72 3.29 0.04 -0.02 0.01 -0.42 0.26 0.15 0.01
F -0.78 -0.74 2.15 -0.02 0.00 -0.04 1.35 -0.39 0.76 0.03
H 0.93 0.23 -0.05 -0.02 -0.03 0.09 -0.34 -0.09 -0.34 0.01
H -1.33 0.42 -2.19 -0.02 -0.01 0.00 0.93 0.57 0.64 0.01
H -0.01 2.59 -2.76 0.07 0.02 0.01 -0.28 1.16 -2.87 0.01
H -0.40 4.20 -0.95 -0.03 0.00 -0.06 0.42 -0.90 0.87 0.03
H -0.76 2.78 0.25 -0.10 -0.02 -0.02 0.44 -0.07 -0.15 0.02
H -0.38 -3.11 0.70 0.02 -0.03 -0.07 -0.78 -0.01 0.76 0.03
H 1.04 -3.00 -0.25 -0.03 -0.04 -0.05 -0.88 1.13 0.75 0.03

Sum of the work: 1.31 eV. Energy above the relaxed shape: 1.31 eV

CC(C)/C=C/C(=O)Cc1ccc(C(F)(F)F)cc1

33
positions, displacements, forces, work
C -1.96 1.91 -1.63 0.00 0.00 0.00 0.00 -0.03 0.00 0.00
C -2.55 1.82 -0.22 0.00 0.00 0.00 -0.01 -0.06 -0.04 0.00
C -2.66 3.21 0.40 0.00 0.00 0.00 0.01 0.01 0.02 0.00
C -1.71 0.93 0.64 0.00 0.00 0.00 -0.01 0.02 -0.02 0.00
C -2.12 -0.21 1.19 0.00 0.00 0.00 0.31 0.32 0.18 0.00
C -1.28 -1.10 2.01 0.00 0.00 0.00 -0.92 -1.99 -0.84 0.00
O -1.72 -2.15 2.43 0.00 0.00 0.00 -1.67 -0.56 0.48 0.00
C 0.15 -1.03 2.21 -0.02 -0.31 -0.08 0.91 9.41 1.60 1.53
C 1.05 -1.02 1.10 0.00 0.00 0.00 0.79 -2.17 -1.76 0.00
C 1.01 -2.28 0.50 0.00 0.00 0.00 0.72 -0.19 -1.02 0.00
C 1.82 -2.57 -0.59 0.00 0.00 0.00 -0.04 -0.19 -0.10 0.00
C 2.69 -1.60 -1.08 0.00 0.00 0.00 -0.01 -0.01 0.02 0.00
C 3.57 -1.95 -2.24 0.00 0.00 0.00 0.01 0.00 -0.03 0.00
F 4.50 -2.85 -1.91 0.00 0.00 0.00 0.00 -0.01 0.01 0.00
F 4.22 -0.88 -2.73 0.00 0.00 0.00 -0.01 0.00 0.00 0.00
F 2.87 -2.48 -3.25 0.00 0.00 0.00 0.01 0.01 0.02 0.00
C 2.75 -0.35 -0.49 0.00 0.00 0.00 -0.09 -0.10 0.01 0.00
C 1.92 -0.06 0.59 0.00 0.00 0.00 -0.24 0.23 0.43 0.00
H -0.94 2.31 -1.58 0.00 0.00 0.00 0.01 0.01 0.00 0.00
H -1.91 0.93 -2.09 0.00 0.00 0.00 0.00 0.02 0.01 0.00
H -2.55 2.56 -2.25 0.00 0.00 0.00 -0.01 0.01 -0.01 0.00
H -3.55 1.39 -0.29 0.00 0.00 0.00 0.00 0.01 0.00 0.00
H -1.67 3.66 0.50 0.00 0.00 0.00 -0.01 -0.01 0.00 0.00
H -3.11 3.17 1.40 0.00 0.00 0.00 0.00 0.00 0.00 0.00
H -3.27 3.87 -0.22 0.00 0.00 0.00 0.00 -0.01 0.00 0.00
H -0.69 1.27 0.79 0.00 0.00 0.00 0.01 -0.01 0.06 0.00
H -3.13 -0.57 1.04 0.00 0.00 0.00 0.04 -0.06 0.08 0.00
H 0.25 0.34 2.55 0.00 0.00 0.00 -0.32 -3.05 -0.56 0.00
H 0.48 -1.31 3.15 0.00 0.00 0.00 0.50 -1.67 1.45 0.00
H 0.34 -3.03 0.88 0.00 0.00 0.00 0.03 0.01 -0.01 0.00
H 1.78 -3.55 -1.05 0.00 0.00 0.00 0.03 0.00 -0.03 0.00
H 3.42 0.40 -0.88 0.00 0.00 0.00 -0.01 0.02 0.01 0.00
H 1.97 0.92 1.05 0.00 0.00 0.00 -0.02 0.02 0.04 0.00

Sum of the work: 1.53 eV. Energy above the relaxed shape: 1.98 eV

[N-]=[N+]=CC(=O)Cc1ccc([N+](=O)[O-])cc1

22
positions, displacements, forces, work
N -3.42 -1.75 -3.18 0.10 0.11 -0.01 -4.72 -9.09 -6.97 0.70
N -3.06 -0.96 -2.60 0.00 0.03 0.01 4.41 7.78 6.98 -0.15
C -2.49 -0.05 -1.85 0.04 -0.02 0.04 1.44 3.63 -3.55 0.08
C -2.37 -0.12 -0.51 0.11 0.15 -0.05 -4.47 -6.39 4.11 0.83
O -2.92 -1.18 0.13 0.00 0.10 0.07 2.13 3.25 -2.17 -0.09
C -1.79 0.90 0.31 0.01 0.09 -0.05 0.14 -1.93 5.15 0.21
C -0.36 0.44 0.56 -0.03 -0.05 0.06 2.22 6.95 -4.25 0.33
C 0.08 -0.62 1.25 0.01 0.06 0.11 3.17 2.11 -1.79 0.02
C 1.40 -0.91 1.25 -0.01 0.09 -0.02 0.98 -5.89 4.79 0.32
C 2.39 -0.07 0.81 0.04 0.05 0.07 0.88 -14.20 7.95 0.06
N 3.68 -0.44 0.85 -0.09 0.01 -0.01 5.93 -4.55 4.35 0.31
O 4.11 -1.49 1.58 0.04 0.00 0.14 -2.48 2.74 -2.32 0.21
O 4.50 0.28 0.37 -0.08 -0.05 -0.02 1.35 1.29 -1.48 0.07
C 2.02 0.85 0.21 0.03 -0.20 0.12 -3.37 21.48 -13.10 2.98
C 0.75 1.38 -0.15 0.11 0.03 -0.13 -3.42 -5.75 4.84 0.59
H -2.11 0.82 -2.44 0.06 -0.01 -0.03 -0.53 -1.15 0.62 0.02
H -1.90 1.84 -0.12 0.03 0.05 -0.01 0.21 1.85 -0.40 -0.05
H -2.36 0.77 1.43 -0.08 -0.05 0.09 1.32 0.73 -3.26 0.22
H -0.58 -1.27 1.47 0.11 0.08 -0.07 -4.15 -4.45 2.32 0.49
H 1.70 -1.98 1.92 -0.04 -0.08 0.16 -0.57 3.37 -2.40 0.32
H 2.85 1.65 -0.25 0.10 -0.05 0.05 -1.65 -2.34 1.25 -0.01
H 0.26 2.28 -0.45 -0.08 0.02 0.07 1.18 0.55 -0.65 0.06

Sum of the work: 7.53 eV. Energy above the relaxed shape: 7.47 eV

O=C(CCl)CCC(=O)C(=O)O

18
positions, displacements, forces, work
O -0.15 -1.68 0.82 -0.01 0.01 0.00 -0.38 -0.82 -0.31 0.00
C 0.54 -0.78 1.21 0.00 -0.01 -0.02 1.04 0.50 0.85 0.01
C 1.86 -1.10 1.95 0.02 0.00 0.01 -0.98 0.94 -0.66 0.01
Cl 2.27 0.09 3.21 -0.01 0.00 0.01 0.00 -0.05 -0.03 0.00
C 0.17 0.65 1.01 0.00 -0.02 0.00 0.14 0.27 0.43 0.00
C -0.95 0.80 0.04 0.01 0.00 0.03 1.08 -0.09 -1.90 0.02
C -0.54 0.37 -1.37 0.02 0.02 -0.02 -0.15 -0.60 0.07 0.01
O 0.58 0.09 -1.72 0.01 0.03 -0.04 0.28 0.12 0.13 0.00
C -1.65 0.25 -2.43 0.02 -0.02 -0.02 -0.93 0.94 0.59 0.02
O -2.77 0.59 -2.15 0.04 0.01 0.03 0.56 -0.47 -0.47 0.00
O -1.24 -0.16 -3.63 -0.01 -0.01 -0.03 1.87 -0.25 0.73 0.02
H 2.65 -1.08 1.21 0.01 0.02 0.00 0.33 -0.07 -0.14 0.00
H 1.75 -2.06 2.39 -0.01 0.01 -0.01 0.09 -0.86 0.43 0.01
H -0.10 1.09 1.97 0.00 -0.01 0.00 -0.05 -0.07 0.16 0.00
H 1.05 1.21 0.71 -0.01 0.00 0.03 0.32 0.12 -0.19 0.00
H -1.80 0.25 0.28 0.04 0.02 -0.04 -1.25 -0.96 0.51 0.04
H -1.29 1.80 -0.09 0.01 -0.04 -0.02 -0.24 1.16 0.15 0.03
H -0.24 -0.31 -3.50 0.04 0.01 -0.01 -1.72 0.19 -0.35 0.03

Sum of the work: 0.21 eV. Energy above the relaxed shape: 0.22 eV

Nc1ccc(CSC(=O)CB(O)O)cc1

27
positions, displacements, forces, work
N 0.08 3.73 2.61 -0.06 0.02 -0.01 7.29 -0.80 -3.97 0.21
C -0.23 2.89 1.52 -0.05 0.02 -0.03 3.96 -1.29 -0.37 0.11
C -1.54 2.46 1.19 -0.02 -0.14 -0.06 1.25 6.47 7.37 0.69
C -1.87 1.90 0.13 -0.03 0.08 -0.01 -0.66 -4.56 -6.00 0.14
C -0.86 1.38 -0.70 -0.01 0.08 -0.02 -3.88 1.48 0.66 -0.07
C -1.01 0.78 -1.90 0.19 0.34 -0.04 -4.38 -5.35 -2.22 1.28
S -1.45 -1.36 -1.39 0.05 -0.06 0.01 1.76 0.65 0.37 -0.03
C 0.32 -1.99 -1.37 0.18 -0.06 0.07 -2.45 8.73 -5.02 0.66
O 1.20 -1.25 -1.90 0.10 0.02 -0.11 -1.77 -2.74 2.28 0.24
C 0.29 -3.31 -1.09 0.03 0.04 -0.10 -4.58 -4.23 4.89 0.40
B 1.25 -3.45 0.05 -0.18 0.10 -0.05 7.86 -1.67 1.68 0.83
O 2.58 -2.75 -0.02 0.06 0.00 -0.12 -3.24 -3.06 1.98 0.22
O 1.57 -4.48 0.92 0.18 0.06 -0.10 -6.49 -2.71 0.29 0.68
C 0.32 1.72 -0.42 -0.16 0.14 -0.04 14.01 -0.21 0.88 1.15
C 0.89 2.38 0.71 0.08 0.02 -0.01 -8.79 0.33 -0.28 0.35
H 1.10 3.55 3.09 0.03 -0.02 0.10 -3.29 0.52 -2.07 0.16
H -0.50 3.69 3.29 0.04 -0.03 -0.07 -5.14 -0.19 5.46 0.29
H -2.27 3.03 1.79 0.04 0.03 -0.08 -0.14 -0.79 -0.01 0.01
H -2.84 1.65 -0.13 0.04 0.04 -0.06 -2.01 -0.12 -0.28 0.03
H -0.40 0.37 -2.65 0.01 -0.05 -0.05 1.46 0.79 -0.38 0.00
H -2.05 0.68 -2.15 0.08 -0.08 0.17 -0.65 0.88 -1.05 0.15
H -0.85 -3.92 -0.84 -0.15 -0.18 -0.19 2.77 2.56 -0.27 0.41
H 0.45 -3.86 -1.89 -0.11 0.07 -0.03 2.02 -2.64 -3.73 0.15
H 2.38 -2.03 -0.53 -0.07 0.05 0.06 0.17 3.18 -2.31 0.00
H 0.61 -5.12 1.00 0.03 -0.06 0.01 4.38 2.59 -0.22 0.01
H 1.33 1.18 -1.14 0.06 0.00 -0.14 -3.30 1.69 1.86 0.23
H 1.82 2.54 1.03 -0.03 -0.04 0.09 3.83 0.47 0.47 0.05

Sum of the work: 8.35 eV. Energy above the relaxed shape: 9.02 eV